Heats of reaction (calculated, gas phase, 298.15 K, ±0.03 eV)

reaction	type	heat of reaction (eV)
CC(=O)Oc1ccccc1C(C)=O + chlorine (ClCl) ⇌ CC(=O)Oc1ccccc1C(=O)CCl + hydrogen chloride (Cl)	chlorination of a saturated carbon	-1.032
CC(=O)Oc1ccccc1C(C)=O + chlorine (ClCl) ⇌ CC(=O)Oc1cccc(Cl)c1C(C)=O + hydrogen chloride (Cl)	chlorination of the aromatic ring	-1.153
CC(=O)Oc1ccccc1C(C)=O + nitric acid (O[N+](=O)[O-]) ⇌ CC(=O)Oc1c(C(C)=O)cccc1[N+](=O)[O-] + water (O)	nitration of the aromatic ring with nitric acid	-1.077
CC(=O)Oc1ccccc1C(C)=O + methane (C) ⇌ ethane (CC) + CC(=O)c1ccccc1OC=O	exchange of groups with methane	0.500
CC(=O)Oc1ccccc1C(C)=O + water (O) ⇌ CC(=O)Oc1ccccc1C(C)(O)O	hydration of the carbonyl group	-0.235
CC(=O)Oc1ccccc1C(C)=O + chlorine (ClCl) ⇌ CC(=O)Oc1cc(Cl)ccc1C(C)=O + hydrogen chloride (Cl)	chlorination of the aromatic ring	-1.252
CC(=O)Oc1ccccc1C(C)=O + water (O) ⇌ acetic acid (CC(=O)O) + CC(=O)c1ccccc1O	hydrolysis of the C(=O)-O bond	-0.453
CC(=O)Oc1ccccc1C(C)=O + nitric acid (O[N+](=O)[O-]) ⇌ CC(=O)Oc1cccc([N+](=O)[O-])c1C(C)=O + water (O)	nitration of the aromatic ring with nitric acid	-1.117